Dissociation curves (calculated, isolated molecules, molecules kept rigid in the shapes that they have in contact, zero with the same shapes far apart, machine-learned potential, ±0.4 kJ/mol):

[SiH3]/C=C/Br and Cl, Br···Cl

{"distance_angstrom": 3.41, "interaction_energy_kj_per_mol": -5}
{"distance_angstrom": 3.61, "interaction_energy_kj_per_mol": -11}
{"distance_angstrom": 3.81, "interaction_energy_kj_per_mol": -12}
{"distance_angstrom": 4.01, "interaction_energy_kj_per_mol": -11}
{"distance_angstrom": 4.21, "interaction_energy_kj_per_mol": -10}
{"distance_angstrom": 4.51, "interaction_energy_kj_per_mol": -7}
{"distance_angstrom": 4.81, "interaction_energy_kj_per_mol": -5}
{"distance_angstrom": 5.31, "interaction_energy_kj_per_mol": -3}
{"distance_angstrom": 5.81, "interaction_energy_kj_per_mol": -2}
{"distance_angstrom": 6.81, "interaction_energy_kj_per_mol": -1}
{"distance_angstrom": 7.81, "interaction_energy_kj_per_mol": 0}
{"distance_angstrom": 9.81, "interaction_energy_kj_per_mol": 0}

CN(C)/C=C/S and N, N···N

{"distance_angstrom": 2.80, "interaction_energy_kj_per_mol": -6}
{"distance_angstrom": 3.00, "interaction_energy_kj_per_mol": -14}
{"distance_angstrom": 3.20, "interaction_energy_kj_per_mol": -16}
{"distance_angstrom": 3.40, "interaction_energy_kj_per_mol": -15}
{"distance_angstrom": 3.60, "interaction_energy_kj_per_mol": -13}
{"distance_angstrom": 3.90, "interaction_energy_kj_per_mol": -10}
{"distance_angstrom": 4.20, "interaction_energy_kj_per_mol": -7}
{"distance_angstrom": 4.70, "interaction_energy_kj_per_mol": -4}
{"distance_angstrom": 5.20, "interaction_energy_kj_per_mol": -3}
{"distance_angstrom": 6.20, "interaction_energy_kj_per_mol": -1}
{"distance_angstrom": 7.20, "interaction_energy_kj_per_mol": -1}
{"distance_angstrom": 9.20, "interaction_energy_kj_per_mol": 0}

CC(C)CCN and CF, N···C

{"distance_angstrom": 2.91, "interaction_energy_kj_per_mol": -5}
{"distance_angstrom": 3.11, "interaction_energy_kj_per_mol": -13}
{"distance_angstrom": 3.31, "interaction_energy_kj_per_mol": -15}
{"distance_angstrom": 3.51, "interaction_energy_kj_per_mol": -14}
{"distance_angstrom": 3.71, "interaction_energy_kj_per_mol": -12}
{"distance_angstrom": 4.01, "interaction_energy_kj_per_mol": -9}
{"distance_angstrom": 4.31, "interaction_energy_kj_per_mol": -7}
{"distance_angstrom": 4.81, "interaction_energy_kj_per_mol": -4}
{"distance_angstrom": 5.31, "interaction_energy_kj_per_mol": -3}
{"distance_angstrom": 6.31, "interaction_energy_kj_per_mol": -1}
{"distance_angstrom": 7.31, "interaction_energy_kj_per_mol": -1}
{"distance_angstrom": 9.31, "interaction_energy_kj_per_mol": 0}

ClN1CC1 and Br, N···Br

{"distance_angstrom": 2.80, "interaction_energy_kj_per_mol": -11}
{"distance_angstrom": 3.00, "interaction_energy_kj_per_mol": -27}
{"distance_angstrom": 3.20, "interaction_energy_kj_per_mol": -31}
{"distance_angstrom": 3.40, "interaction_energy_kj_per_mol": -29}
{"distance_angstrom": 3.60, "interaction_energy_kj_per_mol": -25}
{"distance_angstrom": 3.90, "interaction_energy_kj_per_mol": -19}
{"distance_angstrom": 4.20, "interaction_energy_kj_per_mol": -13}
{"distance_angstrom": 4.70, "interaction_energy_kj_per_mol": -8}
{"distance_angstrom": 5.20, "interaction_energy_kj_per_mol": -4}
{"distance_angstrom": 6.20, "interaction_energy_kj_per_mol": -2}
{"distance_angstrom": 7.20, "interaction_energy_kj_per_mol": -1}
{"distance_angstrom": 9.20, "interaction_energy_kj_per_mol": 0}

CO and C1CO1, H···O

{"distance_angstrom": 1.50, "interaction_energy_kj_per_mol": -5}
{"distance_angstrom": 1.70, "interaction_energy_kj_per_mol": -24}
{"distance_angstrom": 1.90, "interaction_energy_kj_per_mol": -28}
{"distance_angstrom": 2.10, "interaction_energy_kj_per_mol": -26}
{"distance_angstrom": 2.30, "interaction_energy_kj_per_mol": -22}
{"distance_angstrom": 2.60, "interaction_energy_kj_per_mol": -16}
{"distance_angstrom": 2.90, "interaction_energy_kj_per_mol": -12}
{"distance_angstrom": 3.40, "interaction_energy_kj_per_mol": -7}
{"distance_angstrom": 3.90, "interaction_energy_kj_per_mol": -4}
{"distance_angstrom": 4.90, "interaction_energy_kj_per_mol": -2}
{"distance_angstrom": 5.90, "interaction_energy_kj_per_mol": -1}
{"distance_angstrom": 7.90, "interaction_energy_kj_per_mol": 0}

c1cnc[nH]1 and FF, N···F

{"distance_angstrom": 2.17, "interaction_energy_kj_per_mol": -2}
{"distance_angstrom": 2.37, "interaction_energy_kj_per_mol": -8}
{"distance_angstrom": 2.57, "interaction_energy_kj_per_mol": -9}
{"distance_angstrom": 2.77, "interaction_energy_kj_per_mol": -8}
{"distance_angstrom": 2.97, "interaction_energy_kj_per_mol": -7}
{"distance_angstrom": 3.27, "interaction_energy_kj_per_mol": -5}
{"distance_angstrom": 3.57, "interaction_energy_kj_per_mol": -4}
{"distance_angstrom": 4.07, "interaction_energy_kj_per_mol": -2}
{"distance_angstrom": 4.57, "interaction_energy_kj_per_mol": -1}
{"distance_angstrom": 5.57, "interaction_energy_kj_per_mol": 0}
{"distance_angstrom": 6.57, "interaction_energy_kj_per_mol": 0}
{"distance_angstrom": 8.57, "interaction_energy_kj_per_mol": 0}